# Conformers (calculated, gas phase, atoms numbered as in the SMILES, hydrogens last, machine-learned potential, ±0.1 kcal/mol)

## COC[C@@H]1CC[C@H]1OC(C)=O

{"conformer": "1", "shape": "C1-O2-C3-C4 171°; O2-C3-C4-C5 51°; C6-C7-O8-C9 -178°; C7-O8-C9-C10 179°", "relative_energy_kcal_per_mol": 0.00}
{"conformer": "2", "shape": "C1-O2-C3-C4 -179°; O2-C3-C4-C5 -64°; C6-C7-O8-C9 -176°; C7-O8-C9-C10 180°", "relative_energy_kcal_per_mol": 0.52}
{"conformer": "3", "shape": "C1-O2-C3-C4 179°; O2-C3-C4-C5 -69°; C6-C7-O8-C9 -76°; C7-O8-C9-C10 180°", "relative_energy_kcal_per_mol": 1.15}
{"conformer": "4", "shape": "C1-O2-C3-C4 -179°; O2-C3-C4-C5 174°; C6-C7-O8-C9 -77°; C7-O8-C9-C10 -180°", "relative_energy_kcal_per_mol": 1.45}

## COC[C@@H]1CC[C@@H]1S(C)(=O)=O

{"conformer": "1", "shape": "C1-O2-C3-C4 -167°; O2-C3-C4-C5 177°; C6-C7-S8-C9 -176°", "relative_energy_kcal_per_mol": 0.00}
{"conformer": "2", "shape": "C1-O2-C3-C4 -180°; O2-C3-C4-C5 -72°; C6-C7-S8-C9 75°", "relative_energy_kcal_per_mol": 1.95}
{"conformer": "3", "shape": "C1-O2-C3-C4 -163°; O2-C3-C4-C5 -175°; C6-C7-S8-C9 74°", "relative_energy_kcal_per_mol": 2.20}
{"conformer": "4", "shape": "C1-O2-C3-C4 177°; O2-C3-C4-C5 -73°; C6-C7-S8-C9 -175°", "relative_energy_kcal_per_mol": 2.46}
{"conformer": "5", "shape": "C1-O2-C3-C4 176°; O2-C3-C4-C5 49°; C6-C7-S8-C9 -20°", "relative_energy_kcal_per_mol": 2.60}

## COC[C@@H]1CC[C@H]1[SiH3]

{"conformer": "1", "shape": "C1-O2-C3-C4 -180°; O2-C3-C4-C5 53°", "relative_energy_kcal_per_mol": 0.00}
{"conformer": "2", "shape": "C1-O2-C3-C4 180°; O2-C3-C4-C5 -70°", "relative_energy_kcal_per_mol": 0.46}
{"conformer": "3", "shape": "C1-O2-C3-C4 73°; O2-C3-C4-C5 165°", "relative_energy_kcal_per_mol": 1.12}
{"conformer": "4", "shape": "C1-O2-C3-C4 -77°; O2-C3-C4-C5 -67°", "relative_energy_kcal_per_mol": 1.55}
{"conformer": "5", "shape": "C1-O2-C3-C4 71°; O2-C3-C4-C5 -83°", "relative_energy_kcal_per_mol": 1.71}